Bond lengths and angles (computed, isolated molecules, atoms numbered as in the SMILES, hydrogens last)

CO[C@@]1(OCn2nccn2)C[C@H](N(C)C)[C@@](F)(SC)C1

{"bond": "C1-O2", "length_angstrom": 1.418}
{"bond": "O2-C3", "length_angstrom": 1.406}
{"bond": "C3-O4", "length_angstrom": 1.421}
{"bond": "O4-C5", "length_angstrom": 1.397}
{"bond": "C5-N6", "length_angstrom": 1.450}
{"bond": "N6:N7", "length_angstrom": 1.325}
{"bond": "N7:C8", "length_angstrom": 1.331}
{"bond": "C8:C9", "length_angstrom": 1.400}
{"bond": "C9:N10", "length_angstrom": 1.331}
{"bond": "C3-C11", "length_angstrom": 1.532}
{"bond": "C11-C12", "length_angstrom": 1.536}
{"bond": "C12-N13", "length_angstrom": 1.446}
{"bond": "N13-C14", "length_angstrom": 1.455}
{"bond": "N13-C15", "length_angstrom": 1.453}
{"bond": "C12-C16", "length_angstrom": 1.532}
{"bond": "C16-F17", "length_angstrom": 1.404}
{"bond": "C16-S18", "length_angstrom": 1.788}
{"bond": "S18-C19", "length_angstrom": 1.804}
{"bond": "C16-C20", "length_angstrom": 1.523}
{"bond": "C20-C3", "length_angstrom": 1.548}
{"bond": "N10:N6", "length_angstrom": 1.328}

{"angle": "C1-O2-C3", "value_degrees": 115.4}
{"angle": "O2-C3-O4", "value_degrees": 110.7}
{"angle": "O2-C3-C11", "value_degrees": 106.4}
{"angle": "O2-C3-C20", "value_degrees": 113.0}
{"angle": "O4-C3-C11", "value_degrees": 114.5}
{"angle": "O4-C3-C20", "value_degrees": 106.3}
{"angle": "C11-C3-C20", "value_degrees": 106.0}
{"angle": "C3-O4-C5", "value_degrees": 116.4}
{"angle": "O4-C5-N6", "value_degrees": 113.5}
{"angle": "C5-N6-N7", "value_degrees": 122.0}
{"angle": "C5-N6-N10", "value_degrees": 122.0}
{"angle": "N7-N6-N10", "value_degrees": 115.9}
{"angle": "N6-N7-C8", "value_degrees": 103.5}
{"angle": "N7-C8-C9", "value_degrees": 108.6}

CO[C@@]1(OCn2nccn2)C[C@H](N(C)C)[C@](F)(SC)C1

{"bond": "C1-O2", "length_angstrom": 1.423}
{"bond": "O2-C3", "length_angstrom": 1.407}
{"bond": "C3-O4", "length_angstrom": 1.410}
{"bond": "O4-C5", "length_angstrom": 1.409}
{"bond": "C5-N6", "length_angstrom": 1.432}
{"bond": "N6:N7", "length_angstrom": 1.327}
{"bond": "N7:C8", "length_angstrom": 1.331}
{"bond": "C8:C9", "length_angstrom": 1.400}
{"bond": "C9:N10", "length_angstrom": 1.331}
{"bond": "C3-C11", "length_angstrom": 1.520}
{"bond": "C11-C12", "length_angstrom": 1.524}
{"bond": "C12-N13", "length_angstrom": 1.450}
{"bond": "N13-C14", "length_angstrom": 1.458}
{"bond": "N13-C15", "length_angstrom": 1.453}
{"bond": "C12-C16", "length_angstrom": 1.545}
{"bond": "C16-F17", "length_angstrom": 1.397}
{"bond": "C16-S18", "length_angstrom": 1.804}
{"bond": "S18-C19", "length_angstrom": 1.804}
{"bond": "C16-C20", "length_angstrom": 1.539}
{"bond": "C20-C3", "length_angstrom": 1.530}
{"bond": "N10:N6", "length_angstrom": 1.326}

{"angle": "C1-O2-C3", "value_degrees": 115.3}
{"angle": "O2-C3-O4", "value_degrees": 111.1}
{"angle": "O2-C3-C11", "value_degrees": 113.3}
{"angle": "O2-C3-C20", "value_degrees": 105.9}
{"angle": "O4-C3-C11", "value_degrees": 108.0}
{"angle": "O4-C3-C20", "value_degrees": 114.4}
{"angle": "C11-C3-C20", "value_degrees": 104.1}
{"angle": "C3-O4-C5", "value_degrees": 113.8}
{"angle": "O4-C5-N6", "value_degrees": 107.8}
{"angle": "C5-N6-N7", "value_degrees": 121.9}
{"angle": "C5-N6-N10", "value_degrees": 122.0}
{"angle": "N7-N6-N10", "value_degrees": 115.9}
{"angle": "N6-N7-C8", "value_degrees": 103.4}
{"angle": "N7-C8-C9", "value_degrees": 108.6}

NS(=O)(=O)CNC(=O)c1ncc(C(F)(F)F)cc1F

{"bond": "N1-S2", "length_angstrom": 1.628}
{"bond": "S2=O3", "length_angstrom": 1.423}
{"bond": "S2=O4", "length_angstrom": 1.426}
{"bond": "S2-C5", "length_angstrom": 1.797}
{"bond": "C5-N6", "length_angstrom": 1.428}
{"bond": "N6-C7", "length_angstrom": 1.355}
{"bond": "C7=O8", "length_angstrom": 1.218}
{"bond": "C7-C9", "length_angstrom": 1.505}
{"bond": "C9:N10", "length_angstrom": 1.339}
{"bond": "N10:C11", "length_angstrom": 1.326}
{"bond": "C11:C12", "length_angstrom": 1.393}
{"bond": "C12-C13", "length_angstrom": 1.502}
{"bond": "C13-F14", "length_angstrom": 1.337}
{"bond": "C13-F15", "length_angstrom": 1.334}
{"bond": "C13-F16", "length_angstrom": 1.334}
{"bond": "C12:C17", "length_angstrom": 1.383}
{"bond": "C17:C18", "length_angstrom": 1.385}
{"bond": "C18-F19", "length_angstrom": 1.324}
{"bond": "C18:C9", "length_angstrom": 1.393}

{"angle": "N1-S2-O3", "value_degrees": 107.9}
{"angle": "N1-S2-O4", "value_degrees": 106.3}
{"angle": "N1-S2-C5", "value_degrees": 106.4}
{"angle": "O3-S2-O4", "value_degrees": 122.4}
{"angle": "O3-S2-C5", "value_degrees": 105.6}
{"angle": "O4-S2-C5", "value_degrees": 107.3}
{"angle": "S2-C5-N6", "value_degrees": 112.6}
{"angle": "C5-N6-C7", "value_degrees": 120.8}
{"angle": "N6-C7-O8", "value_degrees": 123.9}
{"angle": "N6-C7-C9", "value_degrees": 113.2}
{"angle": "O8-C7-C9", "value_degrees": 122.9}
{"angle": "C7-C9-N10", "value_degrees": 116.5}
{"angle": "C7-C9-C18", "value_degrees": 122.6}
{"angle": "N10-C9-C18", "value_degrees": 120.9}

N[C@@H](CC=O)c1ccc([N+](=O)[O-])cc1

{"bond": "N1-C2", "length_angstrom": 1.460}
{"bond": "C2-C3", "length_angstrom": 1.526}
{"bond": "C3-C4", "length_angstrom": 1.503}
{"bond": "C4=O5", "length_angstrom": 1.208}
{"bond": "C2-C6", "length_angstrom": 1.510}
{"bond": "C6:C7", "length_angstrom": 1.395}
{"bond": "C7:C8", "length_angstrom": 1.388}
{"bond": "C8:C9", "length_angstrom": 1.386}
{"bond": "C9-N10", "length_angstrom": 1.468}
{"bond": "N10=O11", "length_angstrom": 1.222}
{"bond": "N10-O12", "length_angstrom": 1.222}
{"bond": "C9:C13", "length_angstrom": 1.386}
{"bond": "C13:C14", "length_angstrom": 1.388}
{"bond": "C14:C6", "length_angstrom": 1.396}

{"angle": "N1-C2-C3", "value_degrees": 108.7}
{"angle": "N1-C2-C6", "value_degrees": 110.4}
{"angle": "C3-C2-C6", "value_degrees": 109.4}
{"angle": "C2-C3-C4", "value_degrees": 113.9}
{"angle": "C3-C4-O5", "value_degrees": 124.4}
{"angle": "C2-C6-C7", "value_degrees": 120.0}
{"angle": "C2-C6-C14", "value_degrees": 120.7}
{"angle": "C7-C6-C14", "value_degrees": 119.3}
{"angle": "C6-C7-C8", "value_degrees": 120.9}
{"angle": "C7-C8-C9", "value_degrees": 118.3}
{"angle": "C8-C9-N10", "value_degrees": 118.8}
{"angle": "C8-C9-C13", "value_degrees": 122.3}
{"angle": "N10-C9-C13", "value_degrees": 118.9}
{"angle": "C9-N10-O11", "value_degrees": 117.6}